## Calculated proton affinities (gas phase, 298.15 K, ±0.5 kcal/mol)

### CCc1cccc(C(=O)OCC(=O)O)c1

ion formed	atom	proton affinity (kcal/mol)
CCc1cccc(C(=[OH+])OCC(=O)O)c1	O	207.0

### CN(C)c1cc(S)cc(-c2ccccc2)c1

ion formed	atom	proton affinity (kcal/mol)
C[NH+](C)c1cc(S)cc(-c2ccccc2)c1	N	225.6
CN(C)c1cc([SH2+])cc(-c2ccccc2)c1	S	197.6

### C=CC(O)C(=O)OCS(C)(=O)=O

ion formed	atom	proton affinity (kcal/mol)
C=CC([OH2+])C(=O)OCS(C)(=O)=O	O	197.3
C=CC(O)C(=[OH+])OCS(C)(=O)=O	O	197.1
C=CC(O)C(=O)OCS(C)(=O)=[OH+]	O	193.4

### CN=C(Cc1ccc(N)cc1)C1CC1

ion formed	atom	proton affinity (kcal/mol)
C[NH+]=C(Cc1ccc(N)cc1)C1CC1	N	244.0
CN=C(Cc1ccc([NH3+])cc1)C1CC1	N	213.2

### CC(=O)CCCCBr

ion formed	atom	proton affinity (kcal/mol)
CC(=[OH+])CCCCBr	O	202.8

### COC1CCCCC1S

ion formed	atom	proton affinity (kcal/mol)
C[OH+]C1CCCCC1S	O	205.0
COC1CCCCC1[SH2+]	S	200.8

### C=Cc1nncs1

ion formed	atom	proton affinity (kcal/mol)
C=Cc1[nH+]ncs1	N	214.5
C=Cc1n[nH+]cs1	N	213.3